Bond lengths and angles of C=C(C)[C@@H]1C[C@H]1[Si](C)(C)C, calculated (gas phase, atoms numbered as in the SMILES, hydrogens last):

bond	length (Å)
C1=C2	1.335
C2-C3	1.501
C2-C4	1.486
C4-C5	1.490
C5-C6	1.518
C6-Si7	1.856
Si7-C8	1.870
Si7-C9	1.870
Si7-C10	1.868
C6-C4	1.524

angle	value (degrees)
C1-C2-C3	122.3
C1-C2-C4	123.3
C3-C2-C4	114.5
C2-C4-C5	122.7
C2-C4-C6	118.4
C5-C4-C6	60.5
C4-C5-C6	60.9
C5-C6-Si7	122.7
C5-C6-C4	58.7
Si7-C6-C4	120.7
C6-Si7-C8	108.7
C6-Si7-C9	109.4
C6-Si7-C10	109.8
C8-Si7-C9	109.7